Computed positions (Å), displacements from the relaxed shape (Å), forces (kcal/mol/Å, ±0.2) and work on the way back, half of force times distance (kcal/mol), distorted molecules. Atoms in the order of the SMILES, hydrogens last

**C=C[C@@H](Cl)C[C@@H](C=C)[N+](=O)[O-]**

atom x y z dx dy dz Fx Fy Fz work
C1 -0.631 -3.292 -1.425 -0.013 0.003 0.005 79.9 -106.4 -32.6 0.8
C2 -1.147 -2.157 -1.233 0.002 -0.059 -0.039 -56.6 133.3 37.3 4.7
C3 -0.327 -0.867 -1.144 0.013 -0.019 0.002 -55.1 4.3 1.5 0.4
Cl4 -0.942 0.294 -2.470 -0.016 0.019 -0.039 9.1 -15.4 14.6 0.5
C5 -0.455 -0.142 0.215 -0.016 0.019 0.008 66.4 -39.6 -31.4 1.0
C6 0.329 1.136 0.297 -0.068 0.033 -0.039 51.9 -33.6 22.8 2.8
C7 0.372 1.648 1.674 0.055 -0.050 -0.031 -65.1 127.8 -49.6 4.2
C8 -0.093 2.904 1.969 0.019 -0.034 0.046 10.0 -12.5 -29.4 0.4
N9 1.847 0.783 0.026 0.003 0.032 -0.038 -77.3 -121.0 124.0 4.4
O10 2.420 1.397 -0.727 -0.016 -0.012 0.046 83.7 90.1 -109.2 3.7
O11 2.322 -0.180 0.720 0.000 -0.009 0.011 -21.4 35.4 -25.0 0.3
H12 0.497 -3.413 -1.623 0.057 -0.001 -0.002 -43.3 5.3 7.9 1.2
H13 -1.217 -4.206 -1.501 0.012 -0.020 -0.064 3.2 5.0 4.4 0.2
H14 -2.218 -1.953 -0.991 -0.007 0.032 0.021 18.7 -14.1 -10.7 0.4
H15 0.654 -1.115 -1.383 -0.043 -0.050 0.015 42.3 -0.5 -10.7 1.0
H16 -0.093 -0.869 0.961 0.032 0.003 -0.011 -3.7 11.1 -2.4 0.0
H17 -1.427 0.086 0.377 0.050 -0.026 -0.024 -72.4 13.4 14.3 2.2
H18 0.106 1.858 -0.433 -0.038 0.026 -0.005 -9.3 18.9 -20.3 -0.5
H19 0.598 1.022 2.386 -0.019 -0.032 -0.137 30.8 -76.5 83.9 4.8
H20 -0.225 3.354 2.956 -0.041 0.017 0.032 7.0 -12.8 -5.0 0.3
H21 -0.339 3.579 1.122 0.065 -0.003 0.018 1.3 -12.6 15.4 -0.2

Sum of the work: 32.6 kcal/mol. Energy above the relaxed shape: 31.1 kcal/mol

**OC/C=N/CBr**

atom x y z dx dy dz Fx Fy Fz work
O1 1.439 1.499 -1.182 0.086 0.135 0.165 75.2 -161.3 -103.5 16.2
C2 0.518 1.712 -0.265 0.058 0.020 0.057 -25.6 52.1 -8.1 0.5
C3 -0.011 0.412 0.286 0.141 -0.073 -0.026 -172.9 372.0 179.2 28.1
N4 0.276 -0.599 -0.063 0.112 0.071 0.047 76.5 -388.8 -128.1 12.5
C5 -0.548 -1.781 0.483 -0.093 0.010 -0.050 107.1 -45.1 -3.8 5.1
Br6 -1.738 -2.589 -0.846 -0.035 0.046 -0.148 6.4 18.7 17.1 0.9
H7 1.474 0.165 -1.277 0.141 -0.235 0.143 -8.8 109.1 7.1 12.9
H8 1.287 2.285 0.343 0.317 0.015 -0.113 -63.7 7.9 30.6 11.8
H9 -0.381 2.306 -0.930 -0.031 -0.016 -0.225 37.2 -26.6 65.2 7.7
H10 -0.903 0.519 1.073 -0.036 -0.124 -0.051 36.2 7.8 -28.9 0.4
H11 -0.935 -1.522 1.483 0.102 0.008 0.065 -13.9 -1.0 -18.6 1.3
H12 0.291 -2.679 0.653 0.006 -0.130 -0.106 -53.7 55.2 -8.2 3.3

Sum of the work: 100.8 kcal/mol. Energy above the relaxed shape: 110.9 kcal/mol

**C#CCN(C#CC)C(=O)O**

atom x y z dx dy dz Fx Fy Fz work
C1 1.585 -0.682 2.707 0.086 -0.067 -0.101 -43.5 -323.7 595.6 21.1
C2 1.657 -0.211 1.775 0.144 -0.263 -0.030 -13.2 283.2 -531.2 30.2
C3 1.357 0.661 0.666 -0.163 -0.199 0.080 167.2 143.1 -0.9 27.9
N4 0.700 0.438 -0.505 -0.069 0.205 -0.004 22.2 -85.2 -108.0 9.3
C5 -0.523 0.028 -0.379 0.060 -0.173 0.038 -286.0 36.3 31.6 11.1
C6 -1.845 0.311 -0.259 -0.067 0.088 0.014 566.6 -4.3 -74.9 19.7
C7 -2.990 0.149 0.002 0.239 -0.069 0.123 -508.3 0.6 52.4 57.5
C8 1.285 -0.349 -1.499 -0.185 0.095 -0.031 251.1 -6.5 12.0 23.7
O9 2.671 -0.502 -1.436 -0.003 -0.010 0.089 -159.5 7.9 -4.4 0.0
O10 0.678 -0.840 -2.531 0.031 0.190 -0.178 27.2 -95.8 -32.7 5.8
H11 1.411 -1.276 3.697 -0.079 -0.071 0.008 17.1 39.3 -61.3 2.3
H12 2.692 1.050 0.250 0.155 0.055 0.020 -85.5 -29.3 19.8 7.2
H13 1.043 1.765 0.727 -0.034 -0.070 -0.055 7.5 -37.2 49.6 0.2
H14 -3.657 -0.377 -0.789 0.021 0.064 0.073 28.4 6.8 15.9 -1.1
H15 -3.573 1.286 -0.236 0.070 0.071 0.022 25.3 -53.8 18.6 0.8
H16 -3.629 -0.167 0.939 -0.116 -0.027 0.072 51.0 9.9 -22.1 3.9
H17 1.434 -1.797 -2.895 0.207 -0.333 0.093 -67.4 108.8 40.0 23.2

Sum of the work: 242.9 kcal/mol. Energy above the relaxed shape: 254.3 kcal/mol

**[SiH3][C@@H]1CC[C@@H]1c1ccccc1**

atom x y z dx dy dz Fx Fy Fz work
Si1 1.919 1.102 0.992 -0.003 -0.029 0.103 -0.4 23.9 -51.8 3.0
C2 1.166 1.257 -0.794 -0.003 -0.049 0.024 52.8 -26.2 -57.6 0.1
C3 0.426 2.496 -1.046 0.025 -0.151 -0.044 -1.3 143.9 64.6 12.3
C4 -0.911 1.958 -0.583 -0.005 0.058 0.087 -12.1 -59.1 -103.0 6.2
C5 -0.256 0.578 -1.116 -0.056 -0.003 -0.077 40.2 -32.3 137.8 6.4
C6 -0.440 -0.761 -0.318 0.058 -0.072 -0.022 -198.0 203.1 53.5 13.6
C7 -1.596 -0.825 0.615 -0.043 -0.034 0.009 41.1 43.8 -47.2 1.8
C8 -1.868 -1.999 1.251 -0.072 -0.017 -0.035 -100.0 86.7 76.7 -1.5
C9 -1.070 -3.012 1.148 -0.087 0.075 0.076 153.7 -108.1 -64.3 13.2
C10 0.107 -2.949 0.208 0.035 0.050 0.039 -79.2 -9.1 11.6 1.4
C11 0.122 -1.822 -0.647 -0.187 -0.010 -0.139 132.5 -167.5 10.5 12.3
H12 2.542 -0.195 1.056 0.027 0.010 -0.043 7.1 -12.7 8.0 0.1
H13 3.001 2.205 0.948 0.016 0.055 -0.080 -19.3 -16.1 11.2 1.0
H14 0.797 1.236 1.928 -0.106 -0.139 -0.003 3.9 4.3 8.4 0.5
H15 2.061 1.165 -1.640 0.127 0.070 -0.074 -46.5 -8.5 49.9 5.1
H16 0.735 3.456 -0.446 0.059 -0.030 -0.084 -2.9 -34.9 -7.0 -0.7
H17 0.390 3.042 -1.980 -0.035 0.067 0.060 0.0 -25.5 -22.1 1.5
H18 -1.165 1.940 0.444 -0.050 -0.007 0.047 -1.0 3.0 19.6 -0.5
H19 -1.762 2.110 -1.297 0.043 -0.054 -0.074 8.7 14.4 28.0 1.2
H20 -0.298 0.297 -2.091 0.019 -0.105 0.020 -14.4 2.0 -71.4 1.0
H21 -2.206 0.086 0.764 -0.014 0.022 -0.018 10.5 -17.5 -0.3 0.3
H22 -2.663 -1.954 2.102 -0.043 0.088 0.117 26.3 -9.0 -42.7 3.5
H23 -1.135 -3.936 1.687 0.034 0.074 0.083 -7.8 -2.9 10.2 -0.2
H24 0.799 -3.783 -0.011 0.090 0.072 -0.006 -15.7 10.3 13.0 0.4
H25 1.008 -1.709 -1.200 -0.126 0.037 0.007 21.6 -6.0 -35.6 1.6

Sum of the work: 83.6 kcal/mol. Energy above the relaxed shape: 85.0 kcal/mol

**O=C[C@@H]1O[C@H]1c1ccc(Cl)cc1**

atom x y z dx dy dz Fx Fy Fz work
O1 0.337 -3.717 2.350 0.000 0.000 0.000 -0.8 0.6 -0.2 0.0
C2 -0.523 -2.958 1.980 0.000 0.000 0.000 0.8 -0.6 0.2 0.0
C3 -0.268 -1.526 1.671 0.000 0.000 0.000 0.0 -0.1 0.1 0.0
O4 -1.416 -0.680 1.772 0.000 0.000 0.000 0.1 0.2 -0.1 0.0
C5 -0.905 -0.940 0.473 0.000 0.000 0.000 -0.2 -0.5 0.3 0.0
C6 -0.267 0.184 -0.253 0.000 0.000 0.000 0.2 0.6 0.4 0.0
C7 -0.074 0.093 -1.628 0.000 0.000 0.000 0.1 -0.9 -2.8 0.0
C8 0.548 1.121 -2.325 0.000 0.000 0.000 8.4 -3.6 -59.2 0.0
C9 0.967 2.248 -1.631 0.000 0.000 0.000 0.7 0.4 -3.2 0.0
Cl10 1.732 3.540 -2.489 0.000 0.000 0.000 0.1 0.0 0.3 0.0
C11 0.773 2.361 -0.259 0.000 0.000 0.000 0.0 -0.1 -0.3 0.0
C12 0.156 1.325 0.426 0.000 0.000 0.000 -0.1 -0.2 0.1 0.0
H13 -1.570 -3.279 1.832 0.000 0.000 0.000 0.1 0.1 -0.1 0.0
H14 0.668 -1.108 2.020 0.000 0.000 0.000 -0.1 -0.1 0.0 0.0
H15 -1.533 -1.593 -0.126 0.000 0.000 0.000 0.0 0.0 -0.2 0.0
H16 -0.409 -0.785 -2.164 0.000 0.000 0.000 -0.1 -0.1 0.2 0.0
H17 0.718 1.051 -3.499 0.016 -0.006 -0.107 -9.1 4.2 64.3 3.5
H18 1.098 3.252 0.257 0.000 0.000 0.000 0.0 0.0 -0.1 0.0
H19 -0.017 1.404 1.490 0.000 0.000 0.000 -0.1 0.0 0.3 0.0

Sum of the work: 3.5 kcal/mol. Energy above the relaxed shape: 3.9 kcal/mol

**O=C(/C=C/[C@@H](O)CF)c1ccco1**

atom x y z dx dy dz Fx Fy Fz work
O1 0.378 1.876 1.548 -0.003 0.027 0.019 9.0 -29.1 -2.6 0.4
C2 0.546 0.707 1.145 0.038 0.000 0.020 -22.7 78.0 1.3 0.4
C3 0.054 0.368 -0.192 0.010 0.091 0.027 29.5 -147.4 -10.3 6.7
C4 -0.490 1.168 -1.045 -0.006 -0.004 0.010 -33.2 59.6 -36.2 0.2
C5 -1.047 0.849 -2.440 -0.062 0.003 -0.019 81.0 11.7 19.8 2.7
O6 -0.839 -0.549 -2.648 -0.065 -0.027 0.047 -11.1 18.3 -34.9 0.7
C7 -2.480 1.164 -2.533 -0.023 -0.017 -0.007 32.3 57.9 -20.0 0.8
F8 -2.861 0.898 -3.799 0.013 0.004 0.023 -18.0 -7.1 -35.5 0.5
C9 1.159 -0.283 1.954 0.020 0.048 0.007 18.5 -52.9 4.3 1.1
C10 1.393 -1.659 1.684 -0.013 -0.005 -0.047 -3.7 76.6 61.3 1.6
C11 1.942 -2.127 2.874 -0.105 0.003 -0.035 53.2 -26.1 40.8 3.5
C12 2.166 -1.074 3.744 0.049 -0.013 -0.002 -28.6 8.2 -19.3 0.7
O13 1.618 0.065 3.206 0.044 0.028 0.025 3.1 -22.8 -19.3 0.5
H14 0.161 -0.806 -0.553 0.017 -0.051 -0.034 -5.7 71.6 24.2 2.3
H15 -0.562 2.206 -0.706 0.002 0.003 0.024 -3.4 -1.2 -7.3 0.1
H16 -0.401 1.527 -3.181 0.049 0.060 -0.031 -32.4 -34.2 27.2 2.2
H17 -1.168 -0.670 -3.563 0.015 0.038 -0.019 7.7 -8.2 18.4 0.3
H18 -2.662 2.219 -2.322 -0.019 -0.018 0.015 -1.6 -0.5 0.9 0.0
H19 -2.983 0.567 -1.891 0.056 0.005 -0.046 -42.3 -42.8 46.8 2.4
H20 1.195 -2.236 0.860 0.018 -0.021 0.017 -13.2 -19.3 -42.0 0.3
H21 2.384 -3.121 3.074 -0.020 0.003 -0.035 -15.0 15.6 -6.0 -0.3
H22 2.575 -0.947 4.745 0.063 -0.016 0.008 -3.2 -6.0 -11.5 0.1

Sum of the work: 27.2 kcal/mol. Energy above the relaxed shape: 28.1 kcal/mol